Calculated electron affinities of radicals (isolated molecules, 298.15 K, machine-learned potential, ±0.03 eV):

radical,anion,electron affinity (eV)
C[C](CCCc1ccccc1)C(=O)OO,C[C-](CCCc1ccccc1)C(=O)OO,2.065
CC(CCCc1ccccc1)C(=O)O[O],CC(CCCc1ccccc1)C(=O)O[O-],2.571